**Proton affinities of CC(=O)Nc1ccc2c(N)c[nH]c2c1 (computed, gas phase, 298.15 K, from a machine-learned potential, ±0.6 kcal/mol)**

ion formed: atom, proton affinity (kcal/mol)
CC(=[OH+])Nc1ccc2c(N)c[nH]c2c1: O, 221.3
CC(=O)Nc1ccc2c([NH3+])c[nH]c2c1: N, 218.1